# Calculated conformers of COC(Cc1ccc(Cl)cc1)(OC)B(O)O (isolated molecules, atoms numbered as in the SMILES, hydrogens last, ±0.1 kcal/mol)

conformer: shape, relative energy (kcal/mol)
- 1: C1-O2-C3-C4 -64°; O2-C3-C4-C5 -67°; C3-C4-C5-C6 -100°; O2-C3-O12-C13 64°; O2-C3-B14-O15 -176°; hydrogen bond O16-H···O2 2.11 Å, 0.00
- 2: C1-O2-C3-C4 -176°; O2-C3-C4-C5 73°; C3-C4-C5-C6 105°; O2-C3-O12-C13 59°; O2-C3-B14-O15 -40°; hydrogen bond O16-H···O12 2.10 Å, 1.35
- 3: C1-O2-C3-C4 61°; O2-C3-C4-C5 62°; C3-C4-C5-C6 80°; O2-C3-O12-C13 -58°; O2-C3-B14-O15 167°; hydrogen bond O16-H···O2 2.19 Å, 1.36
- 4: C1-O2-C3-C4 75°; O2-C3-C4-C5 60°; C3-C4-C5-C6 -84°; O2-C3-O12-C13 101°; O2-C3-B14-O15 -172°; hydrogen bond O16-H···O2 2.11 Å, 5.14